# Bonds broken and formed (computed, isolated molecules, 298.15 K, bond dissociation enthalpies in kcal/mol, ±0.4 kcal/mol)

NC(=O)NCO + C (methane) -> CCO (ethanol) + NC(N)=O (urea); broken C-N in NC(=O)NCO 95.0, C-H in C (methane) 104.7; formed C-C in CCO (ethanol) 87.0, N-H in NC(N)=O (urea) 108.6; ΔH 199.7 - 195.6 = 4.1 kcal/mol